# Electron affinities of radicals, calculated (gas phase, 298.15 K, from a machine-learned potential, ±0.5 kcal/mol)

radical: anion | electron affinity (kcal/mol)
- N#C[C](Cc1ccccc1)c1ccc(N)cc1: N#C[C-](Cc1ccccc1)c1ccc(N)cc1 | 40.2
- N#CC(Cc1ccccc1)c1ccc([NH])cc1: N#CC(Cc1ccccc1)c1ccc([NH-])cc1 | 47.3
- N#C[C](Cc1cccs1)C(F)(F)F: N#C[C-](Cc1cccs1)C(F)(F)F | 62.0
- N#C[C](Cl)C[SiH3]: N#C[C-](Cl)C[SiH3] | 42.8
- N#C[C](F)CC(=O)O: N#C[C-](F)CC(=O)O | 56.9
- N#CC(F)[CH]C(=O)O: N#CC(F)[CH-]C(=O)O | 69.4
- N#CC(F)CC([O])=O: N#CC(F)CC(=O)[O-] | 96.0